Bonds broken and formed, computed (gas phase, 298.15 K, bond dissociation enthalpies in kcal/mol, ±0.5 kcal/mol):

Nc1cc(CO)ccn1 + chlorine (ClCl) -> Nc1cc(CO)c(Cl)cn1 + hydrogen chloride (Cl): ΔH -29.1 kcal/mol
  broken: C-H in Nc1cc(CO)ccn1 114.5, Cl-Cl in chlorine (ClCl) 57.8
  formed: C-Cl in Nc1cc(CO)c(Cl)cn1 98.4, H-Cl in hydrogen chloride (Cl) 103.0